## Enthalpies of homolysis, computed (gas phase, 298.15 K, ±0.02 eV)

### CC(=O)N(C)CC(F)(F)F

bond	radicals formed	enthalpy of homolysis (eV)
C-F	CC(=O)N(C)C[C](F)F + fluorine atom, [F]	5.523
C-H	[CH2]C(=O)N(C)CC(F)(F)F + hydrogen atom, [H]	4.287
C-H	CC(=O)N(C)[CH]C(F)(F)F + hydrogen atom, [H]	4.091
C-H	[CH2]N(CC(F)(F)F)C(C)=O + hydrogen atom, [H]	4.040
C-C	[CH2]N(C)C(C)=O + F[C](F)F	3.925
C-N	C[N]C(C)=O + [CH2]C(F)(F)F	3.915
C-N	acetyl radical, C[C]=O + C[N]CC(F)(F)F	3.913
C-N	CC(=O)[N]CC(F)(F)F + methyl radical, [CH3]	3.890
C-C	methyl radical, [CH3] + CN([C]=O)CC(F)(F)F	3.788

### NC(=O)COC(=O)Cc1ccccc1

bond	radicals formed	enthalpy of homolysis (eV)
N-H	[NH]C(=O)COC(=O)Cc1ccccc1 + hydrogen atom, [H]	4.988
C-H	NC(=O)COC(=O)Cc1[c]cccc1 + hydrogen atom, [H]	4.921
C-H	NC(=O)COC(=O)Cc1cc[c]cc1 + hydrogen atom, [H]	4.907
C-H	NC(=O)COC(=O)Cc1c[c]ccc1 + hydrogen atom, [H]	4.900
C-N	amino radical, [NH2] + O=[C]COC(=O)Cc1ccccc1	4.412
C-C	[CH2]C(=O)OCC(N)=O + phenyl radical, [c]1ccccc1	4.342
C-O	NC(=O)C[O] + O=[C]Cc1ccccc1	4.320
C-H	NC(=O)[CH]OC(=O)Cc1ccccc1 + hydrogen atom, [H]	4.085
C-C	N[C]=O + [CH2]OC(=O)Cc1ccccc1	3.802
C-O	[CH2]C(N)=O + [O]C(=O)Cc1ccccc1	3.750
C-H	NC(=O)COC(=O)[CH]c1ccccc1 + hydrogen atom, [H]	3.736
C-C	NC(=O)CO[C]=O + benzyl radical, [CH2]c1ccccc1	3.599